Calculated conformers (gas phase, atoms numbered as in the SMILES, hydrogens last, ±0.4 kJ/mol)

**C1C[C@H]2C[C@H]3CCSC[C@]23NCS1**

conformer,shape,energy above the lowest (kJ/mol)
1,C4 on C5 equatorial; N11 on C10 axial; C3 on C10 equatorial,0.0
2,differs in other angles,9.9
3,C4 on C5 equatorial; N11 on C10 axial; C3 on C10 equatorial,13.1
4,differs in other angles,17.4

**C1C[C@H]2C[C@@H]3CCSC[C@]23NCS1**

conformer,shape,energy above the lowest (kJ/mol)
1,differs in other angles,0.0
2,differs in other angles,2.7
3,differs in other angles,13.5
4,differs in other angles,19.2

**O=CCO[SiH2]Br**

conformer,shape,energy above the lowest (kJ/mol)
1,O1-C2-C3-O4 6°; C2-C3-O4-Si5 -50°; C3-O4-Si5-Br6 -35°,0.0
2,O1-C2-C3-O4 -174°; C2-C3-O4-Si5 -179°; C3-O4-Si5-Br6 60°,4.3
3,O1-C2-C3-O4 177°; C2-C3-O4-Si5 110°; C3-O4-Si5-Br6 62°,7.8
4,O1-C2-C3-O4 3°; C2-C3-O4-Si5 -99°; C3-O4-Si5-Br6 42°,9.2

**NS(=O)(=O)[C@H]1OCNC[C@H](Br)[C@@]1(O)NO**

conformer,shape,energy above the lowest (kJ/mol)
1,H16-N1-S2-O3 156°; N1-S2-C5-O6 49°; C10-C12-O13-H25 160°; C10-C12-N14-O15 -170°; C12-N14-O15-H27 -109°; hydrogen bond O13-H···O15 2.09 Å; hydrogen bond O15-H···O3 1.93 Å,0.0
2,H16-N1-S2-O3 155°; N1-S2-C5-O6 -81°; C10-C12-O13-H25 159°; C10-C12-N14-O15 -166°; C12-N14-O15-H27 -102°; hydrogen bond O13-H···O15 2.02 Å; hydrogen bond O15-H···O4 1.84 Å,0.0
3,H16-N1-S2-O3 -172°; N1-S2-C5-O6 -58°; C10-C12-O13-H25 -169°; C10-C12-N14-O15 42°; C12-N14-O15-H27 91°; hydrogen bond O13-H···O3 1.90 Å,4.1
4,H16-N1-S2-O3 10°; N1-S2-C5-O6 58°; C10-C12-O13-H25 168°; C10-C12-N14-O15 -162°; C12-N14-O15-H27 -111°; hydrogen bond O15-H···O3 2.09 Å,6.9
5,H16-N1-S2-O3 139°; N1-S2-C5-O6 -39°; C10-C12-O13-H25 -159°; C10-C12-N14-O15 174°; C12-N14-O15-H27 -105°; hydrogen bond O13-H···O4 1.84 Å,10.8

**NS(=O)(=O)[C@H]1OCNC[C@@H](Br)[C@@]1(O)NO**

conformer,shape,energy above the lowest (kJ/mol)
1,H16-N1-S2-O3 -176°; N1-S2-C5-O6 -42°; C10-C12-O13-H25 -156°; C10-C12-N14-O15 -172°; C12-N14-O15-H27 104°; hydrogen bond N1-H···O15 1.98 Å; hydrogen bond O13-H···O3 1.85 Å,0.0
2,H16-N1-S2-O3 59°; N1-S2-C5-O6 -49°; C10-C12-O13-H25 -162°; C10-C12-N14-O15 42°; C12-N14-O15-H27 82°; hydrogen bond O13-H···O3 1.82 Å; hydrogen bond O15-H···O6 2.20 Å,2.7
3,H16-N1-S2-O3 -126°; N1-S2-C5-O6 70°; C10-C12-O13-H25 -180°; C10-C12-N14-O15 60°; C12-N14-O15-H27 104°; hydrogen bond O13-H···O4 2.01 Å; hydrogen bond O15-H···O3 2.21 Å,7.3
4,H16-N1-S2-O3 -35°; N1-S2-C5-O6 167°; C10-C12-O13-H25 96°; C10-C12-N14-O15 -98°; C12-N14-O15-H27 105°; hydrogen bond O13-H···O15 1.88 Å; hydrogen bond N14-H···O4 2.17 Å,8.0

**NC(=O)c1ccc2ccc(Cl)nc2c1**

conformer,shape,energy above the lowest (kJ/mol)
1,H15-N1-C2-O3 -162°; N1-C2-C4-C5 -162°,0.0
2,H15-N1-C2-O3 -160°; N1-C2-C4-C5 23°,5.3